## Computed vibrations (gas phase, harmonic)

### CC(=O)C=C=CC(F)F, C6H6F2O

Harmonic vibrations (cm^-1): 40, 49, 75, 107, 146, 192, 350, 388, 413, 500, 516, 559, 581, 641, 774, 807, 899, 1013, 1046, 1066, 1095, 1113, 1148, 1252, 1265, 1358, 1378, 1401, 1469, 1472, 1483, 1751, 2017, 3051, 3118, 3121, 3171, 3179, 3183
Zero-point energy: 282.2 kJ/mol
Entropy at 298.15 K (vibrations below 60 cm^-1 counted as 60): 411.6 J/(mol K)
Rotational constants (GHz): 4.068, 0.658, 0.593

### CC(=O)C=C=CC(N)=O, C6H7NO2

Harmonic vibrations (cm^-1): 46, 51, 68, 114, 166, 192, 274, 357, 390, 444, 518, 530, 545, 583, 635, 688, 806, 820, 896, 908, 1012, 1047, 1085, 1102, 1244, 1260, 1365, 1399, 1404, 1472, 1483, 1625, 1750, 1765, 1995, 3050, 3120, 3170, 3176, 3194, 3602, 3737
Zero-point energy: 317.6 kJ/mol
Entropy at 298.15 K (vibrations below 60 cm^-1 counted as 60): 416.1 J/(mol K)
Rotational constants (GHz): 4.139, 0.716, 0.712

### CC(=O)C=C=CN(C)C, C7H11NO

Harmonic vibrations (cm^-1): 48, 59, 67, 100, 159, 184, 231, 250, 323, 364, 389, 405, 488, 534, 573, 661, 798, 810, 866, 913, 1009, 1043, 1047, 1079, 1125, 1143, 1179, 1242, 1268, 1310, 1357, 1397, 1446, 1448, 1470, 1480, 1483, 1490, 1500, 1510, 1529, 1741, 1992, 2980, 2984, 3051, 3089, 3092, 3121, 3134, 3139, 3155, 3160, 3167
Zero-point energy: 440.1 kJ/mol
Entropy at 298.15 K (vibrations below 60 cm^-1 counted as 60): 430.2 J/(mol K)
Rotational constants (GHz): 4.182, 0.696, 0.688